Calculated proton affinities of C=CC([SiH3])OC=CCC#N (gas phase, 298.15 K, ±0.5 kcal/mol):

ion formed,atom,proton affinity (kcal/mol)
C=CC([SiH3])OC=CCC#[NH+],N,197.1
C=CC([SiH3])[OH+]C=CCC#N,O,192.3